Computed enthalpies of isomers (gas phase, 298.15 K):

C10H15N5O (±0.011 eV)

{"isomer": "C(=N\\[C@@H]1CN[C@@H]2CCCO[C@@H]12)/c1cn[nH]n1", "relative_enthalpy_ev": 0.000}
{"isomer": "C(=N/[C@@H]1CN[C@@H]2CCCO[C@@H]12)/c1cn[nH]n1", "relative_enthalpy_ev": 0.160}
{"isomer": "C(=N/[C@@H]1CN[C@H]2CCCO[C@@H]21)/c1cn[nH]n1", "relative_enthalpy_ev": 0.197}
{"isomer": "C(=N/[C@@H]1CN[C@@H]2CCCO[C@H]12)/c1cn[nH]n1", "relative_enthalpy_ev": 0.219}

C12H19F3 (±0.011 eV)

{"isomer": "FC(F)(F)[C@@H]1CCC[C@@H]2CCCCC[C@H]21", "relative_enthalpy_ev": 0.000}
{"isomer": "FC(F)(F)[C@@H]1CCC[C@H]2CCCCC[C@H]21", "relative_enthalpy_ev": 0.000}
{"isomer": "FC(F)(F)[C@@H]1CCC[C@H]2CCCCC[C@@H]21", "relative_enthalpy_ev": 0.037}
{"isomer": "FC(F)(F)[C@@H]1CCC[C@@H]2CCCCC[C@@H]21", "relative_enthalpy_ev": 0.087}

C11H8F3NS (±0.03 eV)

{"isomer": "CSc1ccc2ccc(C(F)(F)F)cc2n1", "relative_enthalpy_ev": 0.000}
{"isomer": "CSc1ccc2ccc(C(F)(F)F)nc2c1", "relative_enthalpy_ev": 0.205}
{"isomer": "FC(F)(F)c1csc(Cc2ccccc2)n1", "relative_enthalpy_ev": 0.366}
{"isomer": "FC(F)(F)c1nc(Cc2ccccc2)cs1", "relative_enthalpy_ev": 0.481}

C16H15ClO (±0.012 eV)

{"isomer": "COCc1cccc(/C=C/c2ccc(Cl)cc2)c1", "relative_enthalpy_ev": 0.000}
{"isomer": "COCc1cccc(/C=C\\c2ccc(Cl)cc2)c1", "relative_enthalpy_ev": 0.091}

C6H12FN (±0.016 eV)

{"isomer": "N[C@H]1CC[C@H](F)CC1", "relative_enthalpy_ev": 0.000}
{"isomer": "CC1(F)CCNCC1", "relative_enthalpy_ev": 0.116}
{"isomer": "NC[C@@H]1CCC[C@@H]1F", "relative_enthalpy_ev": 0.329}
{"isomer": "C/N=C(\\F)CC(C)C", "relative_enthalpy_ev": 0.429}
{"isomer": "F[C@@H]1CCCNCC1", "relative_enthalpy_ev": 0.578}
{"isomer": "CC(C)C(=N)CCF", "relative_enthalpy_ev": 0.597}
{"isomer": "CC(C)C/C=N/CF", "relative_enthalpy_ev": 0.728}
{"isomer": "C=CCC[C@@H](F)CN", "relative_enthalpy_ev": 0.962}
{"isomer": "CCC/C(CF)=N\\C", "relative_enthalpy_ev": 1.005}
{"isomer": "CN(C)C1(F)CCC1", "relative_enthalpy_ev": 1.211}
{"isomer": "CN(C)/C=C/CCF", "relative_enthalpy_ev": 1.348}
{"isomer": "CC(C)[C@@H]1N[C@H]1CF", "relative_enthalpy_ev": 1.350}

C13H17NO (±0.011 eV)

{"isomer": "CCC/C=C/c1cccc(NC(C)=O)c1", "relative_enthalpy_ev": 0.000}
{"isomer": "CCC/C=C\\c1cccc(NC(C)=O)c1", "relative_enthalpy_ev": 0.041}

C10H11NO6S (±0.012 eV)

{"isomer": "C#C[C@@H]1Oc2c[nH]c(S(=O)(=O)[C@@H](O)CCO)c2O1", "relative_enthalpy_ev": 0.000}
{"isomer": "C#C[C@@H]1Oc2c[nH]c(S(=O)(=O)[C@H](O)CCO)c2O1", "relative_enthalpy_ev": 0.072}

C5H9BrOS (±0.016 eV)

{"isomer": "CCCC(=O)SCBr", "relative_enthalpy_ev": 0.000}
{"isomer": "CC(=O)CC[C@@H](S)Br", "relative_enthalpy_ev": 0.070}
{"isomer": "CC(=O)[C@@H](Br)CCS", "relative_enthalpy_ev": 0.100}
{"isomer": "CS[C@@H](Br)CC(C)=O", "relative_enthalpy_ev": 0.148}
{"isomer": "S[C@@H](Br)CC[C@H]1CO1", "relative_enthalpy_ev": 1.387}
{"isomer": "C=C[C@@H](Br)C[S@](C)=O", "relative_enthalpy_ev": 1.429}